Calculated bond strengths (gas phase, 298.15 K, from a machine-learned potential, ±1.8 kJ/mol)

**CC(Cc1ccccc1)S(C)(=O)=O**

bond: radicals formed | bond dissociation enthalpy (kJ/mol)
C-C: [CH3] + CS(=O)(=O)[CH]Cc1ccccc1 | 377
C-C: C[CH]S(C)(=O)=O + [CH2]c1ccccc1 | 329
C-C: [CH2]C(C)S(C)(=O)=O + [c]1ccccc1 | 430
C-S: C[CH]Cc1ccccc1 + C[S](=O)=O | 303
C-S: CC(Cc1ccccc1)[S](=O)=O + [CH3] | 296
C-H: [CH2]C(Cc1ccccc1)S(C)(=O)=O + [H] | 425
C-H: C[C](Cc1ccccc1)S(C)(=O)=O + [H] | 403
C-H: CC([CH]c1ccccc1)S(C)(=O)=O + [H] | 366
C-H: CC(Cc1[c]cccc1)S(C)(=O)=O + [H] | 470
C-H: CC(Cc1c[c]ccc1)S(C)(=O)=O + [H] | 471
C-H: CC(Cc1cc[c]cc1)S(C)(=O)=O + [H] | 473
C-H: [CH2]S(=O)(=O)C(C)Cc1ccccc1 + [H] | 437

**CC(Cl)CC(C)(C)C**

C-C: [CH3] + CC(C)(C)C[CH]Cl | 361
C-Cl: C[CH]CC(C)(C)C + [Cl] | 348
C-C: C[CH]Cl + [CH2]C(C)(C)C | 360
C-C: [CH2]C(C)Cl + C[C](C)C | 352
C-C: C[C](C)CC(C)Cl + [CH3] | 354
C-H: [CH2]C(Cl)CC(C)(C)C + [H] | 422
C-H: C[C](Cl)CC(C)(C)C + [H] | 394
C-H: CC(Cl)[CH]C(C)(C)C + [H] | 405
C-H: [CH2]C(C)(C)CC(C)Cl + [H] | 425

**CC(Cl)CN(C)C**

C-C: [CH3] + CN(C)C[CH]Cl | 372
C-Cl: C[CH]CN(C)C + [Cl] | 354
C-C: C[CH]Cl + [CH2]N(C)C | 332
C-N: [CH2]C(C)Cl + C[N]C | 329
C-N: C[N]CC(C)Cl + [CH3] | 324
C-H: [CH2]C(Cl)CN(C)C + [H] | 426
C-H: C[C](Cl)CN(C)C + [H] | 400
C-H: CC(Cl)[CH]N(C)C + [H] | 373
C-H: [CH2]N(C)CC(C)Cl + [H] | 387

**CC(Cl)CS**

C-C: [CH3] + SC[CH]Cl | 369
C-Cl: C[CH]CS + [Cl] | 352
C-C: C[CH]Cl + [CH2]S | 343
C-S: [CH2]C(C)Cl + [SH] | 312
C-H: [CH2]C(Cl)CS + [H] | 426
C-H: C[C](Cl)CS + [H] | 397
C-H: CC(Cl)[CH]S + [H] | 391
S-H: CC(Cl)C[S] + [H] | 364

**CC(F)CS**

C-C: [CH3] + F[CH]CS | 383
C-F: C[CH]CS + [F] | 476
C-C: C[CH]F + [CH2]S | 356
C-S: [CH2]C(C)F + [SH] | 318
C-H: [CH2]C(F)CS + [H] | 432
C-H: C[C](F)CS + [H] | 405
C-H: CC(F)[CH]S + [H] | 395
S-H: CC(F)C[S] + [H] | 366

**CC(N)CC(N)=O**

C-C: [CH3] + N[CH]CC(N)=O | 349
C-N: C[CH]CC(N)=O + [NH2] | 368
C-C: C[CH]N + [CH2]C(N)=O | 342
C-C: [CH2]C(C)N + N[C]=O | 376
C-N: CC(N)C[C]=O + [NH2] | 416
C-H: [CH2]C(N)CC(N)=O + [H] | 428
C-H: C[C](N)CC(N)=O + [H] | 381
N-H: CC([NH])CC(N)=O + [H] | 422
C-H: CC(N)[CH]C(N)=O + [H] | 402
N-H: CC(N)CC([NH])=O + [H] | 472